# Calculated geometry (gas phase, Å, at the energy minimum)

## CCO[C@@]1(Br)CCC[C@H]2C[C@@]21/C=N/O, C10H16BrNO2

Rotational constants (GHz): 0.676, 0.438, 0.340

30
CCO[C@@]1(Br)CCC[C@H]2C[C@@]21/C=N/O
Br 1.31 -2.30 -1.51
O -0.71 2.18 2.60
H -1.12 0.59 0.97
C -2.17 -2.55 1.50
H -0.30 -3.16 0.60
H -0.27 2.78 3.21
C -0.06 0.79 1.04
H -2.66 -1.64 1.81
H -0.65 2.04 -2.68
C -0.82 -2.25 0.90
H -1.10 1.80 -1.02
C 0.86 0.05 0.13
O -1.03 -1.45 -0.26
H -2.06 -3.20 2.36
C 0.08 -0.86 -0.81
H -0.18 -1.72 1.61
C 2.33 0.26 0.44
H 1.58 2.58 -2.09
H 2.05 0.27 -1.63
H 2.49 0.83 1.35
H -1.39 -0.29 -2.26
C 1.04 2.11 -1.27
H 3.02 -0.55 0.26
H 0.89 2.86 -0.49
N 0.37 1.64 1.89
H -2.80 -3.05 0.77
C 1.76 0.88 -0.78
C -0.37 0.02 -2.01
C -0.34 1.55 -1.76
H 0.25 -0.21 -2.87

## CCO[C@@]1(Br)CCC[C@H]2C[C@@]21/C=N\O, C10H16BrNO2

Rotational constants (GHz): 0.603, 0.511, 0.394

30
CCO[C@@]1(Br)CCC[C@H]2C[C@@]21/C=N\O
O 0.57 -1.34 2.57
C -1.08 0.87 1.86
H -2.53 0.47 -2.55
N 0.04 -1.98 1.44
C 0.36 0.90 -0.56
Br 0.98 2.77 -0.07
C -0.41 -1.17 0.56
H -1.66 -0.88 -1.90
H -0.76 -1.69 -0.32
H 3.60 -1.25 -1.34
C -1.78 1.00 0.55
H -2.98 -0.72 -0.00
C -0.42 0.32 0.61
H -0.89 2.07 -1.89
C -1.91 0.16 -1.71
H 4.02 -1.48 0.36
H 1.99 -0.14 1.02
H -3.65 0.82 -0.52
C -2.72 0.27 -0.37
H -0.72 1.80 2.28
C -0.61 1.02 -1.77
H -0.05 0.75 -2.66
C 2.45 -0.06 0.04
H 3.11 0.81 0.03
H 2.53 -2.19 -0.28
C 3.19 -1.32 -0.33
H 0.86 -2.08 3.10
O 1.44 0.15 -0.96
H -1.34 0.10 2.58
H -1.64 2.02 0.20

## CS(=O)(=O)C(=O)CCC(=O)C1CCC1, C9H14O4S

Rotational constants (GHz): 1.122, 0.395, 0.357

28
CS(=O)(=O)C(=O)CCC(=O)C1CCC1
C -1.19 1.19 -0.12
H 2.04 2.15 -0.99
H -3.12 0.62 -0.87
H -1.44 2.25 0.02
O 0.23 -1.37 -1.19
H -0.97 -3.80 -0.48
C 1.09 1.57 0.99
C 3.23 1.42 0.80
C 2.22 1.08 1.91
O -2.84 -1.97 0.48
C -0.18 0.78 0.93
H -2.99 0.53 0.89
H -0.71 -3.81 -2.25
O -1.73 -1.17 -2.70
H 2.13 0.01 2.07
H 4.05 0.72 0.63
H -2.37 -3.69 -1.60
C -2.46 0.36 -0.04
C -2.25 -1.13 -0.13
O -0.40 -0.17 1.66
S -1.13 -1.69 -1.50
H -0.71 1.12 -1.10
C 2.06 1.39 -0.22
H 2.33 1.58 2.87
H 1.94 0.41 -0.67
C -1.33 -3.44 -1.44
H 3.63 2.42 0.91
H 0.86 2.62 1.13